**Reaction enthalpies from bond strengths, computed (gas phase, 298.15 K, bond dissociation enthalpies in kcal/mol, from a machine-learned potential, ±0.5 kcal/mol)**

ClC1CC(C2CC2)CO1 + chloromethane (CCl) -> methane (C) + ClC1OCC(C2CC2)C1Cl: ΔH -4.5 kcal/mol
  broken: H-C in ClC1CC(C2CC2)CO1 97.7, C-Cl in chloromethane (CCl) 83.6
  formed: H-C in methane (C) 104.7, C-Cl in ClC1OCC(C2CC2)C1Cl 81.1

Brc1ccc(C2CC2)cc1 + hydrogen chloride (Cl) -> Clc1cc(Br)ccc1C1CC1 + hydrogen ([H][H]): ΔH 15.7 kcal/mol
  broken: C-H in Brc1ccc(C2CC2)cc1 112.2, Cl-H in hydrogen chloride (Cl) 103.0
  formed: C-Cl in Clc1cc(Br)ccc1C1CC1 95.4, H-H in hydrogen ([H][H]) 104.1